Computed positions (Å), a relaxed molecule. Atoms in no particular order

atom  x (Å)  y (Å)  z (Å)
C1    0.77   1.72   0.14
H2    2.28   -0.35  1.12
C3    0.68   0.24   -0.22
H4    2.80   -0.02  -0.53
H5    1.16   0.44   -2.30
H6    1.94   -1.52  -0.16
H7    -2.47  -0.83  2.16
H8    1.03   1.86   1.20
H9    0.15   -0.96  -1.94
H10   1.54   2.21   -0.46
H11   -0.19  -0.22  1.74
H12   -2.07  -0.47  -0.72
C13   -0.37  -0.39  0.67
C14   2.01   -0.45  0.07
H15   -3.54  -1.25  1.00
C16   -1.75  -0.67  0.30
C17   0.33   0.09   -1.69
H18   -0.55  0.67   -1.96
O19   -0.78  -1.74  0.38
H20   -0.17  2.23   -0.04
N21   -2.80  -0.61  1.23

Bonds of each atom but hydrogen, with their lengths:
C1: C3 1.53, H8 1.10, H10 1.09, H20 1.08
C3: C1 1.53, C13 1.51, C14 1.53, C17 1.52
C13: C3 1.51, H11 1.10, C16 1.46, O19 1.44
C14: H2 1.09, C3 1.53, H4 1.08, H6 1.10
C16: H12 1.09, C13 1.46, O19 1.45, N21 1.40
C17: C3 1.52, H5 1.09, H9 1.09, H18 1.09
O19: C13 1.44, C16 1.45
N21: H7 1.01, H15 1.01, C16 1.40

SMILES: CC(C)(C)[C@@H]1O[C@H]1N

Atoms in the order of the SMILES: C14, C3, C1, C17, C13, O19, C16, N21